Geometry, computed (isolated molecules, Å, at the energy minimum):

40
C15H19NO3S2
C -1.4507 2.0350 -1.8576
H -1.2873 -3.4451 2.9133
H 0.3541 1.9867 1.4582
H -1.4758 0.1757 0.7290
C 0.0040 -1.3628 1.0645
C 3.7860 -2.1420 1.8564
C -0.2149 -3.2941 2.7920
C -0.2551 1.7152 -1.2054
O -3.8349 1.5247 -2.7511
H 3.8061 -1.9400 2.9278
H -2.6449 3.5941 -2.7192
H -0.9495 5.3562 -2.1946
S -2.6699 0.8196 -2.3087
S 1.8851 0.2765 2.1521
H -1.8176 0.7839 -4.5012
H -2.6570 -0.7233 -4.0294
C -0.7709 4.3220 -1.9331
C 0.2374 0.9547 1.7839
H 0.2745 -3.5887 3.7201
H 4.4091 -2.9981 1.6183
C 2.3764 -2.4036 1.4015
H -0.1424 -2.1248 0.3082
C -1.7168 3.3488 -2.2248
H 4.1701 -1.2517 1.3563
O 2.0789 -3.3970 0.7690
H -0.2656 -1.1511 3.2410
C 0.6248 2.7848 -0.9999
O -2.7726 -0.1551 -1.2629
H 1.5815 2.5864 -0.5291
N 0.3931 4.0515 -1.3403
C -0.3926 0.0536 0.7193
C 1.3395 -1.3989 1.7787
C 0.1302 0.3553 -0.6970
H 0.1374 -3.9447 1.9960
C 0.0554 -1.8480 2.4756
H 1.2204 0.2874 -0.6790
H -0.3639 0.9575 2.6896
H -0.2358 -0.4298 -1.3560
C -1.9469 0.0408 -3.7196
H -0.9991 -0.4115 -3.4420
SMILES: CC(=O)[C@@]12SC[C@@H](Cc3cnccc3S(C)(=O)=O)[C@@H]1[C@H]2C

63
C18H40N4Si
C -1.6394 0.5522 3.2405
C -0.6198 0.0426 -1.3739
H 1.1282 0.6746 3.4693
N -1.0018 -2.1859 -0.3115
H 1.2875 2.3298 2.9247
H 2.5212 -1.8782 0.9907
H -2.4012 -0.6886 1.6743
C 3.5545 1.9161 1.6986
H 2.7663 -1.1798 2.5937
H 2.4791 1.6729 -1.3570
H 3.5752 1.8313 2.7851
H 2.3060 -0.5428 -3.7202
H -1.2002 -0.2820 3.8092
H -2.6842 -3.2796 -0.7935
H -1.2182 0.4923 -4.3384
C -1.8703 2.2771 -1.4280
H 3.8958 0.6566 -1.1027
N 1.5953 -1.2321 -3.9435
H -0.6556 2.0560 4.4282
H -0.9732 -2.9919 1.6735
H 0.7272 -1.1573 -0.3432
H -1.4063 2.6303 -0.5062
C -0.2530 0.2273 -3.9107
H -2.1286 0.9918 1.2329
H -1.2540 2.6191 -2.2602
H -2.7506 -1.6058 -1.3188
C 2.9998 -1.0628 1.5338
C -0.3772 -0.6983 -2.6967
N -2.9809 0.8983 3.7068
H -1.1689 2.5840 2.8286
H 4.5785 1.8060 1.3360
H 0.6788 -2.4537 -2.6695
Si 2.4703 0.6156 0.8908
H 3.2248 2.9262 1.4472
H -0.8831 -4.1539 0.3448
H -2.5199 0.4493 -2.3351
C -1.9923 0.7581 -1.4285
H -2.8464 2.7541 -1.5131
C -2.4361 -2.2557 -0.5086
H 1.1414 -0.0189 -5.6010
C 0.6254 -0.5996 -4.8387
H 0.5214 -3.1546 0.7337
N 0.8938 -1.4677 -2.7039
H 0.2977 1.7813 0.7532
H 0.0565 -1.0189 1.8931
H 0.2678 1.1466 -3.6314
H -2.6291 0.4527 -0.6041
C -0.7240 1.7509 3.3801
H -3.5912 0.0928 3.6498
H 0.0390 -1.3775 -5.3318
H -3.0378 -2.0125 0.3771
H -2.9529 1.1744 4.6805
C -0.5663 -3.1606 0.6650
C -0.3292 -0.2363 1.2265
C 0.6583 0.9487 1.3723
C 0.6641 1.4404 2.8358
C 2.8164 0.7189 -0.9447
H 4.0791 -1.1806 1.4191
H 0.1449 0.8226 -1.3154
H 2.3388 -0.0912 -1.4974
C -1.7068 0.1461 1.7783
H -1.2136 -1.3837 -2.8620
C -0.3211 -0.8864 -0.1834
SMILES: CC[C@@H]([C@@H]([C@@H]1C[C@H](N)CC[C@H]1[Si](C)(C)C)N(C)C)[C@H]1CCNN1

26
C8H15NOS
N 4.0596 0.7677 0.0643
C -1.9952 -1.2723 0.1259
H 1.1645 2.1370 -1.0387
C 3.2395 1.6151 -0.7978
H -1.9849 -1.9301 2.2945
H -1.1051 -0.4299 1.9296
C 1.2228 0.0478 -0.9115
O 0.0242 -0.1180 -0.3651
H -2.3244 0.8647 -0.1575
H -0.0915 -2.1752 -0.3641
H -0.8776 -1.3748 -1.7262
H -3.7332 -0.0728 -0.7007
H 3.4709 2.6543 -0.5657
H 1.5756 1.5217 0.5558
H -2.5570 -2.1789 -0.1072
C -0.7077 -1.3219 -0.6500
H -4.1333 -0.8134 1.6588
S 1.9593 -1.0285 -1.8971
H 4.0027 -0.1887 -0.2633
C 1.7680 1.3936 -0.5105
C -3.2417 -0.2058 1.5138
C -1.9561 -1.0510 1.6546
H 3.4251 1.4619 -1.8653
H 5.0310 1.0382 -0.0089
H -3.3215 0.6938 2.1187
C -2.9139 -0.0344 0.0137
SMILES: NCCC(=S)OCC1CCC1

21
C10H8N2S
C 0.7022 1.0001 -0.9016
H -1.7146 0.8133 1.2125
C -0.8935 3.4236 1.2978
C 1.3153 -0.9852 -2.0934
C 0.3424 -1.7215 -1.3895
H 0.2142 -2.7757 -1.5917
C -0.7312 -2.4071 1.9595
C -0.2701 0.2445 -0.2121
H 2.2589 0.9158 -2.4022
S -1.6889 -2.0115 0.4743
H 1.9199 -1.4920 -2.8314
N -1.3062 4.2953 1.9403
H 0.1203 -3.0303 1.7012
C 0.6057 2.3394 -0.4165
C -0.4620 -1.1249 -0.4337
H -1.3973 -2.9565 2.6209
C 1.5069 0.3620 -1.8583
H 1.1893 3.1940 -0.7091
N -0.9210 1.0746 0.6541
C -0.3967 2.3440 0.5211
H -0.3937 -1.5019 2.4579
SMILES: CSc1cccc2cc(C#N)[nH]c12

42
C14H18ClF4NO4
C -1.2393 0.8028 1.0750
N -0.9602 -2.2658 2.0871
H -1.7977 1.6297 1.5145
C 0.8770 -1.2652 0.2009
C 1.3273 -0.1714 -0.7545
H -1.1704 2.1801 -0.5839
H -2.1836 -2.4159 0.3554
C -2.1014 -2.0843 2.9827
C 1.1434 1.9594 -1.8059
F 0.2271 3.6215 0.8246
H -0.3849 0.6460 1.7331
O 2.2956 -2.4308 -2.3629
C 0.7457 1.2375 -0.5211
H -0.2541 1.0301 -3.1825
H 2.2170 2.1366 -1.7954
C -1.4247 -1.7702 0.8097
C -2.5460 -0.6577 2.6592
H 0.9162 -0.9141 1.2289
H 1.4035 1.0671 -3.7795
O -0.4214 -1.7116 -0.1668
H -3.6126 -0.5087 2.7956
H -2.0163 0.0526 3.2926
C 1.4268 3.0294 0.9362
F 1.8438 3.1867 2.1830
C 1.0384 -0.4368 -2.2479
F 2.7071 -0.0739 -0.5855
C 2.1876 -1.1884 -2.8762
C -0.7777 1.1962 -0.3362
Cl -3.5594 -0.2190 0.1318
H 0.6317 2.9123 -1.9251
O 1.3948 1.7212 0.6762
H -1.8017 -2.2072 4.0206
H 3.0610 -2.8344 -2.7913
H -2.9113 -2.7915 2.7679
H 1.5732 -2.0964 0.0951
H -1.1919 0.5079 -1.0702
C -2.1169 -0.4335 1.1949
F 2.2568 3.7090 0.1404
O 2.9201 -0.7731 -3.7318
H -0.6766 -3.2347 2.0148
H 0.1633 -1.0817 -2.3119
C 0.7909 0.9401 -2.8916
SMILES: O=C(O)[C@@H]1CC[C@@]2(OC(F)(F)F)CC[C@]3(Cl)CCN[C@@H]3OC[C@@]12F

42
C14H18ClF4NO4
C 1.2862 -3.1629 -1.2343
F -1.0980 -0.6292 -3.7930
H 2.5853 3.5571 2.6262
H 1.3255 3.3603 0.5955
H -0.8122 -2.7322 -2.5614
H -1.7746 -3.7247 -1.4705
C -2.0185 -1.5720 -1.1947
H -2.0190 0.2867 0.9260
H -2.6498 -1.2175 -2.0057
C -0.6398 0.3422 -2.9956
H 1.1340 3.4170 3.6297
H 0.1755 4.2846 1.5836
Cl -1.4023 2.2589 2.7771
C -1.6811 0.6488 -0.0448
H 0.2874 0.1696 2.3151
F -1.6528 1.2023 -2.8281
C -0.0177 -2.7932 -0.5655
N 1.7619 1.6056 2.7060
C -0.8991 1.9542 0.1189
O 1.3833 0.5825 0.6111
C -0.1814 2.1316 1.4441
C 1.3637 -0.7950 0.3481
C 0.7877 1.0057 1.8352
C -1.1982 -2.8061 -1.5482
H -2.6599 -1.7632 -0.3332
H -2.5847 0.8606 -0.6143
H 2.9855 -3.8304 -0.8326
O 2.1794 -3.6345 -0.3376
C -0.0187 -1.3837 0.0974
C 0.7277 3.3513 1.5085
F 0.3278 0.9677 -3.6456
H 1.7464 1.2052 3.6288
C 1.6161 3.0694 2.7144
H -1.5893 2.7911 0.0097
C -0.9970 -0.5280 -0.7496
F -0.6573 -1.5637 1.3351
O 1.5340 -3.0693 -2.4058
H 1.9644 -0.9183 -0.5501
H -0.1527 2.0466 -0.6682
H 1.8267 -1.3678 1.1576
H -0.1602 -3.4946 0.2544
O -0.1345 -0.1126 -1.8438
SMILES: O=C(O)[C@@H]1CC[C@@]2(OC(F)(F)F)CC[C@]3(Cl)CCN[C@@H]3OC[C@]12F